Computed positions (Å) and forces (eV/Å, ±0.009), one bond to hydrogen stretched or pressed. Atoms in the order of the SMILES, hydrogens last

molecule,bond,relaxed length (Å),length (Å),"force on H, away from its neighbour (eV/Å)",energy above the relaxed shape (eV)
CC/C=C/COC,C2–H11,1.093,1.203,-2.554,0.155

## CC/C=C/COC

atom x y z Fx Fy Fz
C1 0.340 -2.561 0.941 0.012 -0.010 0.131
C2 -0.458 -1.403 1.536 0.295 0.013 2.210
C3 -0.001 -0.083 1.000 0.058 -0.054 0.134
C4 -0.762 0.774 0.321 -0.007 0.021 -0.013
C5 -0.268 2.081 -0.216 -0.002 -0.021 -0.017
O6 -0.409 2.181 -1.623 0.014 -0.009 -0.002
C7 0.480 1.329 -2.311 -0.027 0.019 -0.009
H8 1.404 -2.443 1.148 -0.014 -0.007 -0.009
H9 0.213 -2.600 -0.141 -0.019 0.022 0.001
H10 0.020 -3.515 1.357 0.007 0.021 -0.011
H11 -0.331 -1.413 2.732 -0.287 0.028 -2.538
H12 -1.521 -1.530 1.328 0.004 -0.008 0.100
H13 1.043 0.172 1.171 -0.026 -0.008 -0.006
H14 -1.802 0.536 0.122 -0.016 -0.002 0.005
H15 0.780 2.228 0.070 -0.005 0.003 -0.001
H16 -0.853 2.907 0.187 -0.003 0.000 0.009
H17 0.301 0.278 -2.073 0.001 -0.001 -0.002
H18 1.519 1.570 -2.065 0.011 -0.001 0.005
H19 0.317 1.491 -3.373 0.004 -0.004 0.010